**Conformers, computed (gas phase, atoms numbered as in the SMILES, hydrogens last, ±0.004 eV)**

COCC(C)(C)SC:

| conformer | shape | ΔE (eV) |
| --- | --- | --- |
| 1 | C1-O2-C3-C4 -179°; O2-C3-C4-C5 -57°; C3-C4-S7-C8 73° | 0.000 |
| 2 | C1-O2-C3-C4 180°; O2-C3-C4-C5 59°; C3-C4-S7-C8 79° | 0.015 |
| 3 | C1-O2-C3-C4 -179°; O2-C3-C4-C5 -61°; C3-C4-S7-C8 -180° | 0.032 |
| 4 | C1-O2-C3-C4 177°; O2-C3-C4-C5 176°; C3-C4-S7-C8 45° | 0.061 |
| 5 | C1-O2-C3-C4 175°; O2-C3-C4-C5 60°; C3-C4-S7-C8 -166° | 0.069 |

COC(=O)CC(OC)(OC)N(C)C:

| conformer | shape | ΔE (eV) |
| --- | --- | --- |
| 1 | C1-O2-C3-O4 -2°; O2-C3-C5-C6 -109°; C3-C5-C6-O7 -177°; C5-C6-O7-C8 179°; C5-C6-O9-C10 -53° | 0.000 |
| 2 | C1-O2-C3-O4 4°; O2-C3-C5-C6 95°; C3-C5-C6-O7 102°; C5-C6-O7-C8 -59°; C5-C6-O9-C10 179° | 0.050 |
| 3 | C1-O2-C3-O4 -3°; O2-C3-C5-C6 -105°; C3-C5-C6-O7 -63°; C5-C6-O7-C8 -52°; C5-C6-O9-C10 177° | 0.081 |
| 4 | C1-O2-C3-O4 -2°; O2-C3-C5-C6 -76°; C3-C5-C6-O7 -166°; C5-C6-O7-C8 -56°; C5-C6-O9-C10 174° | 0.103 |
| 5 | C1-O2-C3-O4 2°; O2-C3-C5-C6 108°; C3-C5-C6-O7 -173°; C5-C6-O7-C8 -58°; C5-C6-O9-C10 176° | 0.115 |

N=C(CB(O)O)OC[N+](=O)[O-]:

| conformer | shape | ΔE (eV) |
| --- | --- | --- |
| 1 | N1-C2-C3-B4 -107°; C2-C3-B4-O5 173°; C3-B4-O5-H15 180°; C3-B4-O6-H16 0°; N1-C2-O7-C8 3°; hydrogen bond O6-H···O10 1.94 Å | 0.000 |
| 2 | N1-C2-C3-B4 -105°; C2-C3-B4-O5 -6°; C3-B4-O5-H15 -1°; C3-B4-O6-H16 0°; N1-C2-O7-C8 3°; hydrogen bond O5-H···O11 1.96 Å | 0.147 |
| 3 | N1-C2-C3-B4 -94°; C2-C3-B4-O5 -108°; C3-B4-O5-H15 177°; C3-B4-O6-H16 -174°; N1-C2-O7-C8 13° | 0.308 |
| 4 | N1-C2-C3-B4 92°; C2-C3-B4-O5 70°; C3-B4-O5-H15 -179°; C3-B4-O6-H16 179°; N1-C2-O7-C8 1° | 0.373 |
| 5 | N1-C2-C3-B4 82°; C2-C3-B4-O5 160°; C3-B4-O5-H15 -4°; C3-B4-O6-H16 2°; N1-C2-O7-C8 2° | 0.446 |

N#CCCOC(=O)OCc1ccccc1:

| conformer | shape | ΔE (eV) |
| --- | --- | --- |
| 1 | C2-C3-C4-O5 175°; C3-C4-O5-C6 79°; C4-O5-C6-O7 0°; O5-C6-O8-C9 175°; C6-O8-C9-C10 -81° | 0.000 |
| 2 | C2-C3-C4-O5 174°; C3-C4-O5-C6 80°; C4-O5-C6-O7 -1°; O5-C6-O8-C9 -176°; C6-O8-C9-C10 83° | 0.009 |
| 3 | C2-C3-C4-O5 61°; C3-C4-O5-C6 77°; C4-O5-C6-O7 -2°; O5-C6-O8-C9 -177°; C6-O8-C9-C10 80° | 0.022 |
| 4 | C2-C3-C4-O5 -66°; C3-C4-O5-C6 179°; C4-O5-C6-O7 1°; O5-C6-O8-C9 -176°; C6-O8-C9-C10 83° | 0.040 |
| 5 | C2-C3-C4-O5 175°; C3-C4-O5-C6 80°; C4-O5-C6-O7 -1°; O5-C6-O8-C9 -179°; C6-O8-C9-C10 180° | 0.047 |